Conformers, calculated (gas phase, atoms numbered as in the SMILES, hydrogens last, ±0.4 kJ/mol)

C#C[C@@H]1C[C@@H](O)C(=O)O1:

| conformer | shape | relative energy (kJ/mol) |
| --- | --- | --- |
| 1 | C4-C5-O6-H15 146° | 0.0 |
| 2 | C4-C5-O6-H15 169° | 5.8 |

O=C1CC[C@@H](c2ccccc2)C[C@@H]1S:

| conformer | shape | relative energy (kJ/mol) |
| --- | --- | --- |
| 1 | C4-C5-C6-C7 -122°; C12-C13-S14-H28 177° | 0.0 |
| 2 | C4-C5-C6-C7 59°; C12-C13-S14-H28 -53° | 5.3 |
| 3 | C4-C5-C6-C7 135°; C12-C13-S14-H28 -129° | 7.4 |
| 4 | C4-C5-C6-C7 -11°; C12-C13-S14-H28 -121° | 7.5 |
| 5 | C4-C5-C6-C7 178°; C12-C13-S14-H28 62° | 11.9 |

O=C1CC[C@@H](c2ccccc2)C[C@H]1S:

| conformer | shape | relative energy (kJ/mol) |
| --- | --- | --- |
| 1 | C4-C5-C6-C7 63°; C12-C13-S14-H28 121° | 0.0 |
| 2 | C4-C5-C6-C7 62°; C12-C13-S14-H28 -58° | 4.0 |
| 3 | C4-C5-C6-C7 -118°; C12-C13-S14-H28 -179° | 13.4 |
| 4 | C4-C5-C6-C7 43°; C12-C13-S14-H28 153° | 17.4 |

C#C[C@@H]1CC[C@H](C(F)(F)F)O1:

| conformer | shape | relative energy (kJ/mol) |
| --- | --- | --- |
| 1 | C5-C6-C7-F8 62° | 0.0 |
| 2 | C5-C6-C7-F8 -174° | 1.1 |

COCN[C@@H]1CCO1:

| conformer | shape | relative energy (kJ/mol) |
| --- | --- | --- |
| 1 | C1-O2-C3-N4 77°; O2-C3-N4-C5 -83°; C3-N4-C5-C6 -166° | 0.0 |
| 2 | C1-O2-C3-N4 69°; O2-C3-N4-C5 82°; C3-N4-C5-C6 180° | 2.9 |
| 3 | C1-O2-C3-N4 -68°; O2-C3-N4-C5 155°; C3-N4-C5-C6 176° | 3.5 |
| 4 | C1-O2-C3-N4 68°; O2-C3-N4-C5 -143°; C3-N4-C5-C6 60° | 7.1 |
| 5 | C1-O2-C3-N4 179°; O2-C3-N4-C5 62°; C3-N4-C5-C6 -92° | 7.6 |

COC(=O)c1c(S(C)(=O)=O)ccc2c1N(CN)CSCC2:

| conformer | shape | relative energy (kJ/mol) |
| --- | --- | --- |
| 1 | C1-O2-C3-O4 -4°; O2-C3-C5-C6 -101°; C5-C6-S7-C8 -78°; C14-N15-C16-N17 -55°; N15-C16-N17-H32 73° | 0.0 |
| 2 | C1-O2-C3-O4 -5°; O2-C3-C5-C6 -100°; C5-C6-S7-C8 -78°; C14-N15-C16-N17 67°; N15-C16-N17-H32 -163° | 2.3 |
| 3 | C1-O2-C3-O4 -7°; O2-C3-C5-C6 -104°; C5-C6-S7-C8 -83°; C14-N15-C16-N17 146°; N15-C16-N17-H32 71° | 11.3 |
| 4 | C1-O2-C3-O4 -9°; O2-C3-C5-C6 -71°; C5-C6-S7-C8 85°; C14-N15-C16-N17 -48°; N15-C16-N17-H32 -49° | 21.3 |
| 5 | C1-O2-C3-O4 6°; O2-C3-C5-C6 105°; C5-C6-S7-C8 83°; C14-N15-C16-N17 72°; N15-C16-N17-H32 61° | 21.8 |